## Calculated conformers (gas phase, atoms numbered as in the SMILES, hydrogens last, from a machine-learned potential, ±0.1 kcal/mol)

### CN(C)[C@@]1(N)CCC[C@@H](P(C)C)C[C@H]1C[C@H](O)S(C)(=O)=O

| conformer | shape | energy above the lowest (kcal/mol) |
| --- | --- | --- |
| 1 | C1-N2-C4-N5 179°; N2-C4-N5-H28 75°; C8-C9-P10-C11 -61°; C13-C14-C15-C16 -174°; C14-C15-C16-O17 -77°; hydrogen bond N5-H···O17 2.17 Å; hydrogen bond O17-H···N2 1.77 Å | 0.00 |
| 2 | C1-N2-C4-N5 175°; N2-C4-N5-H28 -67°; C8-C9-P10-C11 59°; C13-C14-C15-C16 -75°; C14-C15-C16-O17 -68° | 2.48 |
| 3 | C1-N2-C4-N5 -59°; N2-C4-N5-H28 -61°; C8-C9-P10-C11 -174°; C13-C14-C15-C16 -72°; C14-C15-C16-O17 -64° | 2.63 |
| 4 | C1-N2-C4-N5 -62°; N2-C4-N5-H28 72°; C8-C9-P10-C11 -175°; C13-C14-C15-C16 -138°; C14-C15-C16-O17 -27°; hydrogen bond O17-H···N5 1.78 Å | 3.69 |
| 5 | C1-N2-C4-N5 -61°; N2-C4-N5-H28 -68°; C8-C9-P10-C11 -176°; C13-C14-C15-C16 -73°; C14-C15-C16-O17 -65° | 5.08 |

### N=C(Cc1ccc(Cl)cc1)OC[C@@H]1CO1

| conformer | shape | energy above the lowest (kcal/mol) |
| --- | --- | --- |
| 1 | N1-C2-C3-C4 -1°; C2-C3-C4-C5 90°; N1-C2-O11-C12 0°; C2-O11-C12-C13 79°; O11-C12-C13-C14 146° | 0.00 |
| 2 | N1-C2-C3-C4 -1°; C2-C3-C4-C5 99°; N1-C2-O11-C12 -1°; C2-O11-C12-C13 -178°; O11-C12-C13-C14 151° | 0.11 |
| 3 | N1-C2-C3-C4 -3°; C2-C3-C4-C5 91°; N1-C2-O11-C12 0°; C2-O11-C12-C13 178°; O11-C12-C13-C14 -95° | 0.64 |
| 4 | N1-C2-C3-C4 0°; C2-C3-C4-C5 -86°; N1-C2-O11-C12 3°; C2-O11-C12-C13 175°; O11-C12-C13-C14 17° | 0.68 |
| 5 | N1-C2-C3-C4 -91°; C2-C3-C4-C5 123°; N1-C2-O11-C12 8°; C2-O11-C12-C13 77°; O11-C12-C13-C14 140° | 0.87 |

### COc1ccc(CSC(=O)CB(O)O)cc1

| conformer | shape | energy above the lowest (kcal/mol) |
| --- | --- | --- |
| 1 | C1-O2-C3-C4 -179°; C5-C6-C7-S8 -90°; C6-C7-S8-C9 -92°; C7-S8-C9-O10 -1°; S8-C9-C11-B12 135°; hydrogen bond O14-H···O10 1.97 Å | 0.00 |
| 2 | C1-O2-C3-C4 -179°; C5-C6-C7-S8 96°; C6-C7-S8-C9 -87°; C7-S8-C9-O10 -3°; S8-C9-C11-B12 140°; hydrogen bond O14-H···O10 1.95 Å | 0.09 |
| 3 | C1-O2-C3-C4 -1°; C5-C6-C7-S8 79°; C6-C7-S8-C9 82°; C7-S8-C9-O10 11°; S8-C9-C11-B12 81° | 1.85 |
| 4 | C1-O2-C3-C4 -180°; C5-C6-C7-S8 88°; C6-C7-S8-C9 -91°; C7-S8-C9-O10 -2°; S8-C9-C11-B12 133°; hydrogen bond O13-H···O10 1.98 Å | 2.86 |
| 5 | C1-O2-C3-C4 -1°; C5-C6-C7-S8 80°; C6-C7-S8-C9 85°; C7-S8-C9-O10 3°; S8-C9-C11-B12 132°; hydrogen bond O14-H···O10 1.99 Å | 2.96 |

### CC#C/C=C/C=N\C(C)C

| conformer | shape | energy above the lowest (kcal/mol) |
| --- | --- | --- |
| 1 | C4-C5-C6-N7 179°; C6-N7-C8-C9 151° | 0.00 |
| 2 | C4-C5-C6-N7 -44°; C6-N7-C8-C9 108° | 3.76 |
| 3 | C4-C5-C6-N7 179°; C6-N7-C8-C9 -65° | 4.06 |
| 4 | C4-C5-C6-N7 180°; C6-N7-C8-C9 -65° | 4.07 |

### CS(=O)(=O)NCO

| conformer | shape | energy above the lowest (kcal/mol) |
| --- | --- | --- |
| 1 | C1-S2-N5-C6 99°; S2-N5-C6-O7 71°; N5-C6-O7-H14 -66°; hydrogen bond O7-H···O4 2.18 Å | 0.00 |
| 2 | C1-S2-N5-C6 -107°; S2-N5-C6-O7 65°; N5-C6-O7-H14 -81°; hydrogen bond O7-H···O4 2.30 Å | 2.84 |
| 3 | C1-S2-N5-C6 -73°; S2-N5-C6-O7 77°; N5-C6-O7-H14 -179° | 2.91 |

### C/N=C(\CC#N)CC(F)F

| conformer | shape | energy above the lowest (kcal/mol) |
| --- | --- | --- |
| 1 | N2-C3-C4-C5 97°; N2-C3-C7-C8 87°; C3-C7-C8-F9 60° | 0.00 |
| 2 | N2-C3-C4-C5 125°; N2-C3-C7-C8 113°; C3-C7-C8-F9 -50° | 0.73 |
| 3 | N2-C3-C4-C5 143°; N2-C3-C7-C8 126°; C3-C7-C8-F9 -169° | 1.31 |
| 4 | N2-C3-C4-C5 -139°; N2-C3-C7-C8 92°; C3-C7-C8-F9 -178° | 2.48 |